# Computed conformers (isolated molecules, atoms numbered as in the SMILES, hydrogens last, machine-learned potential, ±0.4 kJ/mol)

## C(=N\c1nc2c([nH]1)CCC2)/[C@H]1CCC[C@H]2c3ccccc3[C@@H]12

conformer: shape, ΔE (kJ/mol)
1: C1-N2-C3-N4 -2°; N2-C1-C11-C12 -125°, 0.0
2: C1-N2-C3-N4 -7°; N2-C1-C11-C12 122°, 1.6

## C#CCC[P@H]Oc1ccccc1

1: C2-C3-C4-P5 66°; C3-C4-P5-O6 50°; C4-P5-O6-C7 174°; P5-O6-C7-C8 24°, 0.0
2: C2-C3-C4-P5 -180°; C3-C4-P5-O6 51°; C4-P5-O6-C7 172°; P5-O6-C7-C8 25°, 0.0
3: C2-C3-C4-P5 68°; C3-C4-P5-O6 44°; C4-P5-O6-C7 94°; P5-O6-C7-C8 -14°, 0.1
4: C2-C3-C4-P5 67°; C3-C4-P5-O6 48°; C4-P5-O6-C7 115°; P5-O6-C7-C8 -153°, 1.9
5: C2-C3-C4-P5 -174°; C3-C4-P5-O6 49°; C4-P5-O6-C7 97°; P5-O6-C7-C8 -130°, 2.4

## CS[C@@H]1CC[C@H](c2ccco2)CC1

1: C1-S2-C3-C4 -166°; C5-C6-C7-C8 -59°; S2 on C3 axial; C7 on C6 equatorial, 0.0
2: C1-S2-C3-C4 95°; C5-C6-C7-C8 -7°; S2 on C3 axial; C7 on C6 equatorial, 12.9
3: C1-S2-C3-C4 92°; C5-C6-C7-C8 119°; S2 on C3 axial; C7 on C6 equatorial, 13.0
4: C1-S2-C3-C4 -72°; C5-C6-C7-C8 115°, 17.1
5: C1-S2-C3-C4 -72°; C5-C6-C7-C8 116°, 17.6

## CC(C)(C)C[C@H](N)CC(N)=O

1: C1-C2-C5-C6 -69°; C2-C5-C6-N7 -94°; C5-C6-N7-H24 170°; C5-C6-C8-C9 50°; C6-C8-C9-N10 51°; hydrogen bond N10-H···N7 2.08 Å, 0.0
2: C1-C2-C5-C6 -176°; C2-C5-C6-N7 -146°; C5-C6-N7-H24 59°; C5-C6-C8-C9 -161°; C6-C8-C9-N10 -46°; hydrogen bond N10-H···N7 2.08 Å, 3.0
3: C1-C2-C5-C6 80°; C2-C5-C6-N7 -61°; C5-C6-N7-H24 -50°; C5-C6-C8-C9 -163°; C6-C8-C9-N10 -42°; hydrogen bond N10-H···N7 2.05 Å, 4.7
4: C1-C2-C5-C6 -56°; C2-C5-C6-N7 -143°; C5-C6-N7-H24 55°; C5-C6-C8-C9 -174°; C6-C8-C9-N10 -179°; hydrogen bond N7-H···O11 2.29 Å, 6.7
5: C1-C2-C5-C6 -162°; C2-C5-C6-N7 -60°; C5-C6-N7-H24 -61°; C5-C6-C8-C9 -175°; C6-C8-C9-N10 -169°, 7.0

## C=C=CP(C)C

1: C2-C3-P4-C5 12°, 0.0
2: C2-C3-P4-C5 -51°, 4.6

## FC(F)(F)OBCCc1ccccc1

1: F1-C2-O5-B6 63°; C2-O5-B6-C7 -178°; O5-B6-C7-C8 -16°; B6-C7-C8-C9 -70°; C7-C8-C9-C10 106°, 0.0
2: F1-C2-O5-B6 60°; C2-O5-B6-C7 -179°; O5-B6-C7-C8 -2°; B6-C7-C8-C9 179°; C7-C8-C9-C10 92°, 0.7
3: F1-C2-O5-B6 -59°; C2-O5-B6-C7 179°; O5-B6-C7-C8 -109°; B6-C7-C8-C9 -176°; C7-C8-C9-C10 -83°, 5.2